Calculated acidities of COC(S)(COC(C)=O)OC (gas phase, 298.15 K, from a machine-learned potential, ±2 kJ/mol)

ion formed	atom	deprotonation enthalpy (kJ/mol)
COC([S-])(COC(C)=O)OC	S	1417
[CH2-]C(=O)OCC(S)(OC)OC	C	1526